Geometry (calculated, isolated molecules, Å, at the energy minimum)

19
C7H11N
H -3.6396 0.4643 -0.0050
H 2.1209 -1.0067 0.7095
H -2.5536 -0.2295 1.3211
C 0.6497 1.3186 0.2095
C 2.0565 -0.7018 -0.3358
C -2.7038 0.0019 0.2743
C -1.7690 -0.2787 -0.6328
H -0.3169 -1.8135 -0.9056
H -0.2604 1.8619 -0.0422
H 0.7038 0.3133 -1.6531
H 2.1345 -1.5964 -0.9520
H 1.4998 1.9629 -0.0137
H -0.4253 -1.1988 0.7379
H 2.9119 -0.0625 -0.5540
C -0.4476 -0.9042 -0.3140
C 0.7420 0.0177 -0.6010
C 0.6329 1.0609 1.6502
H -1.9491 -0.0266 -1.6736
N 0.6136 0.8169 2.7803
SMILES: C=CC[C@H](C)CC#N

27
C7H16OP2S
C 1.6952 1.8830 1.1709
H 1.9727 -0.0400 -1.1320
H -3.6324 -2.8097 1.2869
H -3.2267 -3.4029 -0.3210
H 0.0684 3.3946 -0.9600
H 3.6370 0.3879 -0.7152
C -1.6016 -0.6021 1.5685
H -0.0303 1.6690 -1.3370
C -0.9339 -1.5137 -1.0064
H -0.2126 -2.1217 -0.4605
H -1.2486 -2.0389 -1.9082
S -0.8991 1.0547 1.4613
H -0.7871 -1.2724 1.8512
H -0.4524 -0.5863 -1.3130
H 2.9825 0.8653 -2.2823
C -2.8461 -2.8448 0.5337
C 0.6047 2.5518 -1.3952
C 2.7390 0.7277 -1.2289
P -2.4218 -1.1378 -0.0006
O 1.2549 -0.4663 1.2590
H -2.3434 -0.5770 2.3661
H 0.7977 2.7834 -2.4426
H 2.6115 1.6920 1.7301
C 0.8278 0.6649 1.2885
P 2.2236 2.3523 -0.5547
H 1.2024 2.7569 1.5988
H -1.9815 -3.3700 0.9425
SMILES: CP(C)CSC(=O)CP(C)C